# Calculated bond dissociation enthalpies (isolated molecules, 298.15 K, from a machine-learned potential, ±2 kJ/mol)

## N#CC1=CC(=O)C=CC1=O

bond: radicals formed | bond dissociation enthalpy (kJ/mol)
C-C: [C]#N + O=C1[C]=CC(=O)C=C1 | 539.2
C-H: N#CC1=[C]C(=O)C=CC1=O + [H] (hydrogen atom) | 480.2
C-H: N#CC1=CC(=O)C=[C]C1=O + [H] (hydrogen atom) | 475.7
C-H: N#CC1=CC(=O)[C]=CC1=O + [H] (hydrogen atom) | 475.5

## N#CCC1=CC(=O)C=CC1=O

C-H: N#CCC1=[C]C(=O)C=CC1=O + [H] (hydrogen atom) | 479.8
C-H: N#CCC1=CC(=O)[C]=CC1=O + [H] (hydrogen atom) | 474.8
C-H: N#CCC1=CC(=O)C=[C]C1=O + [H] (hydrogen atom) | 474.2
C-C: [C]#N + [CH2]C1=CC(=O)C=CC1=O | 433.9
C-C: [CH2]C#N + O=C1[C]=CC(=O)C=C1 | 405.3
C-H: N#C[CH]C1=CC(=O)C=CC1=O + [H] (hydrogen atom) | 345.5

## NC(=O)C1=CC(=O)C=CC1=O

N-H: [NH]C(=O)C1=CC(=O)C=CC1=O + [H] (hydrogen atom) | 487.9
C-H: NC(=O)C1=[C]C(=O)C=CC1=O + [H] (hydrogen atom) | 485.8
C-H: NC(=O)C1=CC(=O)[C]=CC1=O + [H] (hydrogen atom) | 475.7
C-H: NC(=O)C1=CC(=O)C=[C]C1=O + [H] (hydrogen atom) | 473.7
C-C: N[C]=O + O=C1[C]=CC(=O)C=C1 | 425.9
C-N: [NH2] (amino radical) + O=[C]C1=CC(=O)C=CC1=O | 378.0